Calculated bond strengths (gas phase, 298.15 K, machine-learned potential, ±0.5 kcal/mol)

C=Cc1ncccc1C(C)C

| bond | radicals formed | bond dissociation enthalpy (kcal/mol) |
| --- | --- | --- |
| C-C | C=Cc1ncccc1[CH]C + methyl radical ([CH3]) | 76.2 |
| C-H | C=Cc1ncccc1[C](C)C + hydrogen atom ([H]) | 89.4 |
| C-C | C=Cc1[c]cccn1 + isopropyl radical (C[CH]C) | 98.9 |
| C-H | [CH2]C(C)c1cccnc1C=C + hydrogen atom ([H]) | 101.5 |
| C-H | C=[C]c1ncccc1C(C)C + hydrogen atom ([H]) | 103.8 |
| C-H | C=Cc1n[c]ccc1C(C)C + hydrogen atom ([H]) | 106.8 |
| C-C | vinyl radical ([CH]=C) + CC(C)c1[c]nccc1 | 109.3 |
| C-H | C=Cc1ncc[c]c1C(C)C + hydrogen atom ([H]) | 110.8 |
| C-H | [CH]=Cc1ncccc1C(C)C + hydrogen atom ([H]) | 112.2 |
| C-H | C=Cc1nc[c]cc1C(C)C + hydrogen atom ([H]) | 113.2 |

COc1nc2ccc(F)cc2[nH]1

| bond | radicals formed | bond dissociation enthalpy (kcal/mol) |
| --- | --- | --- |
| C-O | methyl radical ([CH3]) + [O]c1nc2ccc(F)cc2[nH]1 | 58.7 |
| N-H | COC1=Nc2ccc(F)cc2[N]1 + hydrogen atom ([H]) | 92.6 |
| C-H | [CH2]Oc1nc2ccc(F)cc2[nH]1 + hydrogen atom ([H]) | 99.8 |
| C-O | methoxy radical (C[O]) + Fc1ccc2n[c][nH]c2c1 | 111.7 |
| C-H | COc1nc2[c]cc(F)cc2[nH]1 + hydrogen atom ([H]) | 114.8 |
| C-H | COc1nc2c[c]c(F)cc2[nH]1 + hydrogen atom ([H]) | 115.5 |
| C-H | COc1nc2ccc(F)[c]c2[nH]1 + hydrogen atom ([H]) | 116.1 |
| C-F | COc1nc2cc[c]cc2[nH]1 + fluorine atom ([F]) | 126.2 |

CC(C)(C)CNC(=O)c1cccc(S)c1

| bond | radicals formed | bond dissociation enthalpy (kcal/mol) |
| --- | --- | --- |
| S-H | CC(C)(C)CNC(=O)c1cccc([S])c1 + hydrogen atom ([H]) | 80.7 |
| C-C | tert-butyl radical (C[C](C)C) + [CH2]NC(=O)c1cccc(S)c1 | 81.3 |
| C-S | CC(C)(C)CNC(=O)c1c[c]ccc1 + sulfanyl radical ([SH]) | 87.9 |
| C-C | methyl radical ([CH3]) + C[C](C)CNC(=O)c1cccc(S)c1 | 88.6 |
| C-H | CC(C)(C)[CH]NC(=O)c1cccc(S)c1 + hydrogen atom ([H]) | 94.0 |
| C-N | [CH2]C(C)(C)C + [NH]C(=O)c1cccc(S)c1 | 96.3 |
| C-N | CC(C)(C)C[NH] + O=[C]c1cccc(S)c1 | 96.7 |
| C-C | CC(C)(C)CN[C]=O + Sc1c[c]ccc1 | 101.1 |
| C-H | [CH2]C(C)(C)CNC(=O)c1cccc(S)c1 + hydrogen atom ([H]) | 102.0 |
| N-H | CC(C)(C)C[N]C(=O)c1cccc(S)c1 + hydrogen atom ([H]) | 105.8 |
| C-H | CC(C)(C)CNC(=O)c1[c]ccc(S)c1 + hydrogen atom ([H]) | 111.3 |
| C-H | CC(C)(C)CNC(=O)c1[c]c(S)ccc1 + hydrogen atom ([H]) | 111.5 |
| C-H | CC(C)(C)CNC(=O)c1c[c]cc(S)c1 + hydrogen atom ([H]) | 112.9 |
| C-H | CC(C)(C)CNC(=O)c1cc[c]c(S)c1 + hydrogen atom ([H]) | 113.6 |